# Proton affinities (calculated, isolated molecules, 298.15 K, machine-learned potential, ±2 kJ/mol)

## C=C(NN)N1CC1

| ion formed | atom | proton affinity (kJ/mol) |
| --- | --- | --- |
| C=C(NN)[NH+]1CC1 | N | 938.1 |
| C=C(N[NH3+])N1CC1 | N | 904.6 |
| C=C([NH2+]N)N1CC1 | N | 893.4 |

## C=C(NO)C1CSCO1

| ion formed | atom | proton affinity (kJ/mol) |
| --- | --- | --- |
| C=C([NH2+]O)C1CSCO1 | N | 864.5 |
| C=C(NO)C1CSC[OH+]1 | O | 837.2 |
| C=C(NO)C1C[SH+]CO1 | S | 827.1 |

## C=C(OC(=O)c1cnccn1)c1cccc2c1C(CC)C2

| ion formed | atom | proton affinity (kJ/mol) |
| --- | --- | --- |
| C=C(OC(=O)c1cncc[nH+]1)c1cccc2c1C(CC)C2 | N | 899.4 |
| C=C(OC(=O)c1c[nH+]ccn1)c1cccc2c1C(CC)C2 | N | 878.4 |
| C=C(OC(=[OH+])c1cnccn1)c1cccc2c1C(CC)C2 | O | 871.6 |
| C=C([OH+]C(=O)c1cnccn1)c1cccc2c1C(CC)C2 | O | 801.5 |

## C=C(OC(F)(F)F)C1CCC(C(=O)O)CCSC1

| ion formed | atom | proton affinity (kJ/mol) |
| --- | --- | --- |
| C=C(OC(F)(F)F)C1CCC(C(=O)O)CC[SH+]C1 | S | 849.3 |
| C=C(OC(F)(F)F)C1CCC(C(O)=[OH+])CCSC1 | O | 842.4 |

## C=C(OC)C1(F)CCO1

| ion formed | atom | proton affinity (kJ/mol) |
| --- | --- | --- |
| C=C(OC)C1(F)CC[OH+]1 | O | 823.2 |
| C=C([OH+]C)C1(F)CCO1 | O | 795.4 |